Computed enthalpies of homolysis (gas phase, 298.15 K, machine-learned potential, ±1.9 kJ/mol):

**C#CC=CCC1CC1**

bond: radicals formed; enthalpy of homolysis (kJ/mol)
C-H: C#CC=C[CH]C1CC1 + hydrogen atom, [H]; 334.3
C-C: C#CC=C[CH2] + [CH]1CC1; 335.6
C-C: [CH]=CC#C + [CH2]C1CC1; 422.3
C-H: C#C[C]=CCC1CC1 + hydrogen atom, [H]; 425.6
C-H: C#CC=CC[C]1CC1 + hydrogen atom, [H]; 445.7
C-H: C#CC=CCC1[CH]C1 + hydrogen atom, [H]; 454.7
C-H: C#CC=[C]CC1CC1 + hydrogen atom, [H]; 459.7
C-H: [C]#CC=CCC1CC1 + hydrogen atom, [H]; 541.5
C-C: [C]#C + [CH]=CCC1CC1; 581.2

**C#CC=CCCC**

C-C: C#CC=C[CH2] + ethyl radical, [CH2]C; 295.3
C-H: C#CC=C[CH]CC + hydrogen atom, [H]; 342.8
C-C: C#CC=CC[CH2] + methyl radical, [CH3]; 377.1
C-H: C#CC=CC[CH]C + hydrogen atom, [H]; 415.8
C-H: C#CC=CCC[CH2] + hydrogen atom, [H]; 424.1
C-H: C#C[C]=CCCC + hydrogen atom, [H]; 426.1
C-C: [CH]=CC#C + [CH2]CC; 433.8
C-H: C#CC=[C]CCC + hydrogen atom, [H]; 458.4
C-H: [C]#CC=CCCC + hydrogen atom, [H]; 542.8
C-C: [C]#C + [CH]=CCCC; 581.5